# Chain link cut from magnesium oxide, Mg32O32, heated, 1.5 ps at each temperature, computed

| temperature (K) | bonds left from before heating | pieces | outcome |
| --- | --- | --- | --- |
| 300 | 98% | 1 | holds its shape |
| 700 | 95% | 1 | bends but holds |
| 1100 | 89% | 1 | bends but holds |
| 1600 | 79% | 1 | rearranges |
| 2200 | 69% | 1 | loses its order |